**Calculated conformers (gas phase, atoms numbered as in the SMILES, hydrogens last, ±0.4 kJ/mol)**

NS(=O)(=O)c1ncc(F)o1:

conformer: shape | relative energy (kJ/mol)
1: H11-N1-S2-O3 178°; N1-S2-C5-N6 -6° | 0.00
2: H11-N1-S2-O3 140°; N1-S2-C5-N6 106° | 6.73
3: H11-N1-S2-O3 43°; N1-S2-C5-N6 180° | 13.88

O=[N+]([O-])/C=C\Cc1ccc(F)cc1:

1: O1-N2-C4-C5 17°; C4-C5-C6-C7 -106°; C5-C6-C7-C8 83° | 0.00
2: O1-N2-C4-C5 -23°; C4-C5-C6-C7 108°; C5-C6-C7-C8 -86° | 0.04
3: O1-N2-C4-C5 -161°; C4-C5-C6-C7 151°; C5-C6-C7-C8 -85° | 2.54

FC/C=C/COc1ccccc1:

1: F1-C2-C3-C4 0°; C3-C4-C5-O6 0°; C4-C5-O6-C7 -180°; C5-O6-C7-C8 0° | 0.00
2: F1-C2-C3-C4 1°; C3-C4-C5-O6 -2°; C4-C5-O6-C7 -82°; C5-O6-C7-C8 7° | 0.13
3: F1-C2-C3-C4 -122°; C3-C4-C5-O6 123°; C4-C5-O6-C7 178°; C5-O6-C7-C8 1° | 2.31
4: F1-C2-C3-C4 -124°; C3-C4-C5-O6 135°; C4-C5-O6-C7 -76°; C5-O6-C7-C8 180° | 4.32
5: F1-C2-C3-C4 122°; C3-C4-C5-O6 -120°; C4-C5-O6-C7 -78°; C5-O6-C7-C8 -2° | 6.02

FC/C=C\COc1ccccc1:

1: F1-C2-C3-C4 -165°; C3-C4-C5-O6 -19°; C4-C5-O6-C7 -78°; C5-O6-C7-C8 6° | 0.00
2: F1-C2-C3-C4 -126°; C3-C4-C5-O6 140°; C4-C5-O6-C7 -75°; C5-O6-C7-C8 180° | 0.48
3: F1-C2-C3-C4 -170°; C3-C4-C5-O6 -9°; C4-C5-O6-C7 179°; C5-O6-C7-C8 0° | 1.49
4: F1-C2-C3-C4 -17°; C3-C4-C5-O6 -160°; C4-C5-O6-C7 179°; C5-O6-C7-C8 -177° | 1.66
5: F1-C2-C3-C4 122°; C3-C4-C5-O6 118°; C4-C5-O6-C7 177°; C5-O6-C7-C8 0° | 1.95

C#Cc1cccc(/C=C/CCC)c1:

1: C6-C7-C8-C9 -168°; C8-C9-C10-C11 -119°; C9-C10-C11-C12 -178° | 0.00
2: C6-C7-C8-C9 -166°; C8-C9-C10-C11 -119°; C9-C10-C11-C12 66° | 0.01
3: C6-C7-C8-C9 -11°; C8-C9-C10-C11 -118°; C9-C10-C11-C12 -178° | 0.03
4: C6-C7-C8-C9 -167°; C8-C9-C10-C11 119°; C9-C10-C11-C12 178° | 0.03
5: C6-C7-C8-C9 -15°; C8-C9-C10-C11 -121°; C9-C10-C11-C12 65° | 0.22

CO[C@H]1C[C@](C)(C(=O)O)c2c(c(C(=O)O)cc(C)c2B(O)O)S1:

1: C1-O2-C3-C4 165°; C4-C5-C7-O8 24°; C5-C7-O9-H33 -176°; C11-C12-C13-O14 167°; C12-C13-O15-H34 9° | 0.00
2: C1-O2-C3-C4 71°; C4-C5-C7-O8 -161°; C5-C7-O9-H33 176°; C11-C12-C13-O14 -31°; C12-C13-O15-H34 177°; hydrogen bond O22-H···O8 2.01 Å | 8.40